Computed heats of reaction (gas phase, 298.15 K, ±3 kJ/mol)

reaction	type	ΔH (kJ/mol)
CC(=O)c1nc2ccc(Cl)cc2[nH]1 + hydrogen cyanide, C#N → CC(O)(C#N)c1nc2ccc(Cl)cc2[nH]1	addition of hydrogen cyanide to the carbonyl group	-25
COc1cc(NC(C)=O)ccn1 + chlorine, ClCl → COc1cc(NC(C)=O)cc(Cl)n1 + hydrogen chloride, Cl	chlorination of the aromatic ring	-129
C1CCC2CCNCSC23CCSC3NC1 + hydrogen peroxide, OO → O=S1CCC23SCNCCC2CCCCNC13 + water, O	oxidation of the sulfur atom with hydrogen peroxide	-198
C=C(O)CC(F)F + 1,3-butadiene, C=CC=C → OC1(CC(F)F)CC=CCC1	Diels-Alder reaction with 1,3-butadiene	-158
CC(CCl)CCN + methane, C → CC(C)CCN + chloromethane, CCl	exchange of groups with methane	25
CCOC(=O)c1cccc(N)c1 + chlorine, ClCl → Nc1cccc(C(=O)OCCCl)c1 + hydrogen chloride, Cl	chlorination of a saturated carbon	-113